## Calculated bonds broken and formed (gas phase, 298.15 K, bond dissociation enthalpies in kcal/mol, from a machine-learned potential, ±0.6 kcal/mol)

CS(=O)(=O)N1CCOC(CO)C1 + Br (hydrogen bromide) -> CS(=O)(=O)N1CCOC(Br)C1 + CO (methanol): ΔH 11.1 kcal/mol
  broken: C-C in CS(=O)(=O)N1CCOC(CO)C1 87.9, Br-H in Br (hydrogen bromide) 87.2
  formed: C-Br in CS(=O)(=O)N1CCOC(Br)C1 68.0, C-H in CO (methanol) 96.0